Acidities (calculated, isolated molecules, 298.15 K, machine-learned potential, ±2 kJ/mol)

CC(CCC#N)OC(=O)Cc1ccc(F)cc1:

ion formed,atom,deprotonation enthalpy (kJ/mol)
CC(CCC#N)OC(=O)[CH-]c1ccc(F)cc1,C,1443.3
CC(C[CH-]C#N)OC(=O)Cc1ccc(F)cc1,C,1518.4

CS(=O)(=O)CC=CCC(N)=O:

ion formed,atom,deprotonation enthalpy (kJ/mol)
CS(=O)(=O)CC=CCC([NH-])=O,N,1449.2
CS(=O)(=O)CC=C[CH-]C(N)=O,C,1454.1
CS(=O)(=O)[CH-]C=CCC(N)=O,C,1458.1
[CH2-]S(=O)(=O)CC=CCC(N)=O,C,1483.1

CC(=O)OC1CN(CO)CCO1:

ion formed,atom,deprotonation enthalpy (kJ/mol)
CC(=O)OC1CN(C[O-])CCO1,O,1522.3
[CH2-]C(=O)OC1CN(CO)CCO1,C,1531.6

CN(CC1CCC1)C(=O)CS(C)(=O)=O:

ion formed,atom,deprotonation enthalpy (kJ/mol)
CN(CC1CCC1)C(=O)[CH-]S(C)(=O)=O,C,1457.0
[CH2-]S(=O)(=O)CC(=O)N(C)CC1CCC1,C,1517.0

CCCNC(=O)CC(F)(F)F:

ion formed,atom,deprotonation enthalpy (kJ/mol)
CCC[N-]C(=O)CC(F)(F)F,N,1466.4
CCCNC(=O)[CH-]C(F)(F)F,C,1497.6

CN(C)C1COC1=O:

ion formed,atom,deprotonation enthalpy (kJ/mol)
CN(C)[C-]1COC1=O,C,1544.0